## Computed geometry (isolated molecules, Å, at the energy minimum)

52
C19H29NO2S
H -2.81 4.83 0.92
H -1.31 -6.17 1.54
H -0.19 3.72 3.73
C 2.98 2.75 -0.67
H 2.69 1.59 0.97
H 0.76 3.65 0.30
O -2.76 -6.17 0.07
H -1.78 1.47 0.39
H 1.48 -0.01 0.05
S -0.69 5.07 1.80
H -1.38 -4.63 -2.38
C -1.28 2.02 -0.42
C -2.01 4.09 1.02
H -1.55 -7.66 0.64
H -1.32 -2.16 -2.57
O -0.21 -0.55 -0.97
C -0.36 -6.19 -0.39
H 0.58 -6.59 0.01
H 4.06 2.61 -0.62
H -1.66 1.57 -1.34
C -0.84 -2.66 -1.74
H 1.07 1.87 2.66
H 2.81 3.81 -0.91
H 2.67 0.84 -1.62
H -2.68 3.53 -0.91
C 0.43 -2.53 0.30
C 2.37 1.88 -1.77
C 0.42 0.26 0.00
H 2.77 2.18 -2.74
C -1.50 -6.58 0.55
C -0.26 -4.70 -0.55
H -1.05 4.13 -0.92
C 0.41 2.50 2.06
H 1.24 4.32 2.88
C 0.24 1.72 -0.38
H -2.72 -5.21 -0.05
H -2.37 3.34 1.72
H 0.41 1.32 -2.50
H 0.87 -4.39 1.24
H -0.56 2.01 2.05
C -0.19 -1.90 -0.77
C -1.73 3.48 -0.37
H 0.94 -1.96 1.06
C 0.38 -3.92 0.40
C 0.96 2.63 0.64
H -0.53 -6.66 -1.36
C -0.88 -4.04 -1.62
H 0.57 3.02 -2.06
C 0.26 3.85 2.75
H -0.02 0.07 0.98
N 2.41 2.51 0.65
C 0.85 2.00 -1.76
SMILES: OCCc1ccc(OC[C@]23CCCN[C@@H]2CCSCCC3)cc1

21
C6H9BF2O3
C 0.99 0.41 -0.34
F 0.23 -2.45 -2.56
H 1.93 -1.70 -1.83
H -1.93 -0.60 -1.64
C -0.00 1.20 0.47
F 0.76 -2.51 -0.44
C -1.20 -0.42 -0.86
H -2.18 0.98 0.51
H -1.31 -1.21 -0.11
O 2.19 0.38 -0.16
H 0.30 0.12 -2.32
O 1.34 0.54 2.57
O -1.00 0.71 2.76
H -0.81 0.47 3.67
C 0.24 -0.42 -1.37
C 0.88 -1.77 -1.57
B 0.13 0.78 2.01
H 2.05 0.56 1.91
H -1.54 1.71 -0.96
H 0.31 2.25 0.45
C -1.36 0.96 -0.20
SMILES: O=C1[C@H](B(O)O)CC[C@@H]1C(F)F